Deprotonation enthalpies, computed (gas phase, 298.15 K, from a machine-learned potential, ±0.5 kcal/mol)

CC(C)OC(=O)CB(O)O

ion formed: atom; deprotonation enthalpy (kcal/mol)
CC(C)OC(=O)[CH-]B(O)O: C; 350.4
CC(C)OC(=O)CB([O-])O: O; 353.7

CC(C)OC(=O)CC(F)F

CC(C)OC(=O)[CH-]C(F)F: C; 353.6